One bond to hydrogen stretched or pressed, calculated positions (Å) and forces (eV/Å, ±0.009). Atoms in the order of the SMILES, hydrogens last

molecule                                bond     relaxed length (Å)  length (Å)  force on H, away from its neighbour (eV/Å)  energy above the relaxed shape (eV)
COC(=O)C[C@H](CN)[Si](C)(C)C            C11–H27  1.092               0.960       6.360                                       0.366
C#C/C=C(\N)C1CC1                        C1–H9    1.062               0.934       7.414                                       0.417
CC(=O)C[C@H](O)/C=C\C(=O)c1ccc(C#N)cc1  O6–H25   0.964               1.156       -4.974                                      0.598
COC([SiH3])(CCCl)OC                     C6–H18   1.087               1.196       -2.647                                      0.160

COC(=O)C[C@H](CN)[Si](C)(C)C:

31
positions, forces
C 3.264 2.636 1.862 -0.018 0.005 0.016
O 2.757 1.449 1.247 0.003 0.005 0.006
C 1.529 1.576 0.725 0.028 -0.021 -0.008
O 0.912 2.613 0.729 -0.014 0.023 0.011
C 1.073 0.295 0.074 -0.029 -0.003 -0.028
C -0.448 0.128 0.085 0.008 -0.024 0.008
C -0.936 -0.323 1.461 -0.012 0.001 -0.015
N -0.381 0.518 2.522 0.010 0.019 0.027
Si -1.031 -1.026 -1.289 0.042 0.084 0.071
C -2.880 -1.276 -1.161 0.027 0.011 -0.030
C -0.625 -0.250 -2.940 2.071 3.469 4.501
C -0.163 -2.677 -1.143 -0.017 -0.016 -0.050
H 4.257 2.383 2.213 0.011 -0.005 0.002
H 2.626 2.927 2.694 0.003 -0.004 -0.010
H 3.305 3.451 1.144 0.002 0.006 -0.010
H 1.459 0.335 -0.950 -0.005 0.001 0.017
H 1.567 -0.541 0.568 0.006 -0.007 0.004
H -0.885 1.110 -0.129 -0.001 0.003 -0.002
H -2.031 -0.347 1.459 -0.002 0.002 0.003
H -0.594 -1.344 1.652 0.003 -0.005 0.000
H -0.672 1.480 2.394 -0.002 -0.013 -0.001
H -0.714 0.215 3.427 0.000 0.002 -0.010
H -3.246 -1.858 -2.008 -0.012 -0.005 0.004
H -3.152 -1.809 -0.249 -0.008 -0.010 0.014
H -3.407 -0.321 -1.161 -0.003 0.000 0.000
H 0.450 -0.133 -3.084 0.037 0.064 0.093
H -0.954 -0.794 -3.659 -2.191 -3.623 -4.746
H -1.082 0.736 -3.033 0.048 0.038 0.092
H -0.374 -3.160 -0.189 -0.007 -0.008 0.018
H 0.918 -2.568 -1.230 0.010 0.006 0.002
H -0.492 -3.353 -1.935 0.010 0.006 0.019

C#C/C=C(\N)C1CC1:

17
positions, forces
C 1.043 -2.258 2.760 -1.876 5.988 -4.222
C 0.728 -1.287 2.108 0.045 -0.112 0.077
C 0.380 -0.177 1.297 -0.001 -0.014 -0.006
C 0.400 -0.258 -0.053 0.000 0.007 0.007
N 0.709 -1.426 -0.716 0.013 0.005 0.000
C 0.047 0.881 -0.934 0.009 -0.007 -0.013
C -1.334 0.942 -1.539 0.005 -0.008 0.031
C -0.917 1.939 -0.495 -0.026 -0.013 0.019
H 1.273 -2.997 3.282 1.833 -5.870 4.141
H 0.107 0.752 1.770 0.000 0.002 0.002
H 1.012 -1.332 -1.669 -0.006 -0.001 0.005
H 1.199 -2.125 -0.182 -0.006 0.001 -0.001
H 0.855 1.208 -1.579 -0.004 -0.005 0.006
H -1.425 1.274 -2.561 -0.005 0.006 -0.022
H -2.026 0.171 -1.236 0.003 0.003 -0.004
H -1.359 1.840 0.484 0.008 0.004 -0.017
H -0.721 2.952 -0.808 0.008 0.012 -0.004

CC(=O)C[C@H](O)/C=C\C(=O)c1ccc(C#N)cc1:

31
positions, forces
C -1.772 1.802 -4.314 -0.008 -0.005 -0.015
C -0.977 2.339 -3.157 -0.140 -0.087 0.102
O 0.034 2.993 -3.328 0.104 0.116 -0.102
C -1.501 2.029 -1.776 0.031 -0.032 -0.005
C -0.538 2.405 -0.650 0.121 0.117 -0.268
O -0.255 3.791 -0.650 1.754 1.239 -4.179
C 0.739 1.612 -0.721 -0.044 -0.045 0.014
C 0.981 0.411 -0.174 -0.007 -0.013 0.012
C -0.025 -0.361 0.583 0.026 0.001 -0.013
O -1.223 -0.169 0.449 -0.021 0.004 -0.001
C 0.455 -1.416 1.532 0.020 0.022 -0.006
C 1.762 -1.442 2.018 0.004 0.013 -0.016
C 2.156 -2.421 2.919 -0.025 -0.020 0.012
C 1.237 -3.388 3.328 -0.007 -0.002 -0.008
C 1.641 -4.409 4.252 0.002 0.022 -0.009
N 1.969 -5.233 4.997 0.003 -0.015 0.010
C -0.075 -3.368 2.847 0.002 -0.029 0.029
C -0.460 -2.379 1.959 -0.042 -0.006 -0.016
H -1.404 2.218 -5.246 0.008 0.004 -0.006
H -2.830 2.032 -4.187 0.032 -0.003 0.010
H -1.680 0.715 -4.336 0.004 0.011 0.009
H -1.761 0.971 -1.708 -0.007 0.010 -0.024
H -2.432 2.589 -1.646 -0.001 0.006 -0.002
H -1.039 2.196 0.292 -0.012 0.022 0.055
H 0.170 4.032 -1.698 -1.869 -1.360 4.417
H 1.544 2.100 -1.256 0.011 0.016 -0.007
H 1.966 -0.021 -0.279 0.016 -0.003 0.003
H 2.475 -0.689 1.715 -0.002 0.003 -0.001
H 3.163 -2.441 3.307 0.019 -0.002 0.008
H -0.777 -4.121 3.174 0.018 0.016 -0.006
H -1.472 -2.334 1.583 0.008 0.002 0.002

COC([SiH3])(CCCl)OC:

22
positions, forces
C -2.217 -0.607 -0.886 0.027 -0.006 0.021
O -0.902 -1.111 -0.672 -0.030 0.009 -0.006
C 0.023 -0.200 -0.103 -0.002 -0.031 -0.017
Si 1.652 -1.220 -0.153 -0.002 0.021 -0.008
C 0.117 1.089 -0.916 0.110 -0.014 0.011
C 1.197 2.014 -0.394 2.228 -0.942 -0.257
Cl 1.248 3.518 -1.360 0.006 -0.058 0.027
O -0.386 0.212 1.186 -0.001 0.005 0.014
C -0.465 -0.835 2.137 -0.005 0.001 -0.025
H -2.849 -1.474 -1.052 -0.001 -0.003 -0.003
H -2.258 0.039 -1.763 0.002 0.003 -0.009
H -2.572 -0.059 -0.013 0.003 -0.001 -0.003
H 2.635 -0.655 0.793 0.008 -0.011 0.007
H 1.389 -2.627 0.190 -0.007 0.002 0.001
H 2.184 -1.120 -1.525 0.006 -0.007 0.005
H 0.313 0.837 -1.957 -0.007 -0.007 -0.017
H -0.839 1.610 -0.863 -0.005 0.021 0.013
H 2.288 1.531 -0.474 -2.423 1.045 0.209
H 1.007 2.301 0.634 0.090 -0.030 0.016
H -0.876 -0.401 3.043 -0.003 0.006 0.012
H 0.525 -1.244 2.358 0.004 -0.002 0.006
H -1.113 -1.639 1.786 0.002 -0.003 0.001